Computed geometry and vibrations (gas phase, Å, at the energy minimum)

**O/N=C/[C@@]1(/N=C\c2cnnnc2)COC[C@@H]1Br, C9H10BrN5O2**

27
O/N=C/[C@@]1(/N=C\c2cnnnc2)COC[C@@H]1Br
O -3.17 0.46 -0.67
N -1.80 0.68 -0.52
C -1.13 -0.16 -1.20
C 0.37 -0.15 -1.17
N 0.84 -1.49 -0.82
C 0.73 -1.96 0.36
C 0.17 -1.32 1.58
C 0.97 -0.87 2.62
N 0.47 -0.32 3.73
N -0.84 -0.19 3.86
N -1.67 -0.64 2.94
C -1.19 -1.20 1.82
C 0.90 0.20 -2.56
O 0.68 1.59 -2.68
C 0.77 2.20 -1.39
C 0.90 1.06 -0.37
Br 2.77 0.81 0.14
H -3.55 1.14 -0.10
H -1.62 -0.91 -1.81
H 1.12 -2.97 0.51
H 2.05 -0.94 2.58
H -1.94 -1.55 1.12
H 0.36 -0.31 -3.35
H 1.96 -0.05 -2.61
H 1.62 2.87 -1.35
H -0.15 2.76 -1.21
H 0.36 1.26 0.55

Harmonic vibrations (cm^-1): 18, 53, 68, 80, 88, 104, 117, 150, 175, 198, 246, 256, 295, 318, 362, 384, 395, 430, 442, 513, 517, 572, 617, 672, 708, 717, 746, 786, 850, 869, 901, 930, 952, 953, 966, 982, 990, 994, 1005, 1054, 1064, 1089, 1102, 1138, 1149, 1195, 1200, 1218, 1241, 1255, 1260, 1286, 1311, 1356, 1387, 1390, 1401, 1406, 1439, 1515, 1526, 1544, 1606, 1694, 1698, 3034, 3063, 3105, 3114, 3118, 3121, 3166, 3196, 3201, 3828
Zero-point energy: 520 kJ/mol
Entropy at 298.15 K (vibrations below 60 cm^-1 counted as 60): 533.0 J/(mol K)
Rotational constants (GHz): 0.488, 0.365, 0.257

**CC(=O)OCC(=O)C(=O)Cc1ccncc1, C11H11NO4**

27
CC(=O)OCC(=O)C(=O)Cc1ccncc1
C 2.16 -2.72 2.69
C 1.21 -2.22 1.65
O 0.31 -1.45 1.82
O 1.51 -2.73 0.43
C 0.72 -2.23 -0.62
C 1.06 -0.79 -0.92
O 1.96 -0.19 -0.38
C 0.22 -0.13 -2.02
O -0.37 -0.83 -2.80
C 0.18 1.38 -2.02
C -0.82 1.83 -0.98
C -0.46 1.95 0.36
C -1.44 2.32 1.28
N -2.71 2.58 0.96
C -3.04 2.46 -0.33
C -2.14 2.08 -1.32
H 2.32 -3.79 2.58
H 3.12 -2.22 2.55
H 1.77 -2.48 3.67
H 0.92 -2.84 -1.50
H -0.34 -2.29 -0.39
H 1.17 1.77 -1.79
H -0.14 1.70 -3.02
H 0.55 1.75 0.69
H -1.18 2.41 2.33
H -4.07 2.67 -0.58
H -2.47 2.00 -2.35

Harmonic vibrations (cm^-1): 12, 17, 35, 59, 69, 84, 88, 125, 176, 203, 266, 296, 316, 358, 378, 384, 444, 485, 533, 543, 583, 602, 668, 678, 704, 761, 816, 834, 842, 870, 888, 928, 982, 995, 1005, 1009, 1014, 1037, 1072, 1094, 1107, 1128, 1164, 1227, 1244, 1261, 1271, 1290, 1292, 1313, 1372, 1404, 1417, 1446, 1455, 1474, 1482, 1488, 1530, 1612, 1643, 1763, 1784, 1811, 3068, 3078, 3080, 3142, 3145, 3147, 3173, 3180, 3184, 3195, 3204
Zero-point energy: 543 kJ/mol
Entropy at 298.15 K (vibrations below 60 cm^-1 counted as 60): 528.5 J/(mol K)
Rotational constants (GHz): 0.840, 0.353, 0.281